## Computed reaction enthalpies from bond strengths (isolated molecules, 298.15 K, bond dissociation enthalpies in kJ/mol, from a machine-learned potential, ±2 kJ/mol)

CSC1CCCN1 + chlorine (ClCl) → CSC1NCCC1Cl + hydrogen chloride (Cl): ΔH -132.3 kJ/mol
  broken: C-H in CSC1CCCN1 403.7, Cl-Cl in chlorine (ClCl) 242.0
  formed: C-Cl in CSC1NCCC1Cl 346.9, H-Cl in hydrogen chloride (Cl) 431.1